# Computed tautomeric equilibria (gas phase, 298.15 K, ±2 kJ/mol)

tautomer A: tautomer B; ΔH (A to B) (kJ/mol); ΔG (A to B) (kJ/mol)
COC(=O)CC(=O)OCCc1ccccc1: COC(O)=CC(=O)OCCc1ccccc1; 42; 45
COC(=O)CC(=O)OCCc1ccccc1: COC(=O)C=C(O)OCCc1ccccc1; 42; 44
C#CC1COC(=O)C1: C#CC1C=C(O)OC1; 102; 101
COc1ccc2nc(OC(C)=O)[nH]c2c1: C=C(O)Oc1nc2cc(OC)ccc2[nH]1; 89; 91
COc1ccc2nc(OC(C)=O)[nH]c2c1: COc1ccc2[nH]c(OC(C)=O)nc2c1; -1; -1
COc1ccc2nc(OC(C)=O)[nH]c2c1: C=C(O)Oc1nc2ccc(OC)cc2[nH]1; 90; 93
CC(=O)NC1CCCC1: C=C(O)NC1CCCC1; 101; 108
CC(=O)NC1CCCC1: CC(O)=NC1CCCC1; 52; 55
CSCC(CCC=O)S(C)(=O)=O: CSCC(CC=CO)S(C)(=O)=O; 30; 31
C=Cc1ccnc(NC(C)=O)n1: C=Cc1ccnc(=NC(=C)O)[nH]1; 147; 148
C=Cc1ccnc(NC(C)=O)n1: C=Cc1cc[nH]c(=NC(=C)O)n1; 157; 157
C=Cc1ccnc(NC(C)=O)n1: C=Cc1ccnc(NC(=C)O)n1; 74; 75
C=Cc1ccnc(NC(C)=O)n1: C=Cc1ccnc(=NC(C)=O)[nH]1; 46; 45
CC(C)(C)c1c[nH]c(F)n1: CC(C)(C)c1cnc(F)[nH]1; 5; 5
NCC1CCC([N+](=O)[O-])C(c2ccccc2)C1: NCC1CCC(=[N+]([O-])O)C(c2ccccc2)C1; 56; 58
CC(=O)OCOC=C[Si](C)(C)C: C=C(O)OCOC=C[Si](C)(C)C; 106; 109
O=C(O)c1nnn[nH]1: O=C(O)c1nn[nH]n1; 5; 5
O=C(O)c1nnn[nH]1: OC(O)=C1N=NN=N1; 104; 106
COCC(=O)Nc1cccc(O)c1: COC=C(O)N=C1C=CCC(O)=C1; 176; 175
COCC(=O)Nc1cccc(O)c1: COCC(=O)N=C1C=CCC(=O)C1; 121; 118
COCC(=O)Nc1cccc(O)c1: COCC(=O)N=C1C=C(O)C=CC1; 134; 134
COCC(=O)Nc1cccc(O)c1: COCC(O)=NC1=CC(=O)CC=C1; 129; 127
CCc1cc(O)nc(C(C)=O)n1: C=C(O)C1=NC(=O)CC(CC)=N1; 98; 99
CCc1cc(O)nc(C(C)=O)n1: C=C(O)C1=NC(=CC)CC(=O)N1; 61; 62
CCc1cc(O)nc(C(C)=O)n1: C=C(O)c1nc(=O)cc(CC)[nH]1; 49; 51
CCc1cc(O)nc(C(C)=O)n1: CC=C1CC(=O)NC(C(C)=O)=N1; 22; 20